# Enthalpies of homolysis (computed, isolated molecules, 298.15 K, machine-learned potential, ±2 kJ/mol)

## C#Cc1ccc(C=O)o1

bond: radicals formed | enthalpy of homolysis (kJ/mol)
C-C: [C]#C + O=Cc1cc[c]o1 | 611.3
C-C: C#Cc1cc[c]o1 + [CH]=O | 443.4
C-H: [C]#Cc1ccc(C=O)o1 + [H] | 532.9
C-H: C#Cc1[c]cc(C=O)o1 + [H] | 505.1
C-H: C#Cc1c[c]c(C=O)o1 + [H] | 507.1
C-H: C#Cc1ccc([C]=O)o1 + [H] | 383.5

## C#Cc1ccc(Cl)o1

C-C: [C]#C + Clc1cc[c]o1 | 615.2
C-Cl: C#Cc1cc[c]o1 + [Cl] | 422.0
C-H: [C]#Cc1ccc(Cl)o1 + [H] | 522.0
C-H: C#Cc1[c]cc(Cl)o1 + [H] | 504.2
C-H: C#Cc1c[c]c(Cl)o1 + [H] | 508.0

## C#Cc1ccc(OC)o1

C-C: [C]#C + COc1cc[c]o1 | 619.0
C-O: C#Cc1cc[c]o1 + C[O] | 457.6
C-O: C#Cc1ccc([O])o1 + [CH3] | 183.9
C-H: [C]#Cc1ccc(OC)o1 + [H] | 499.7
C-H: C#Cc1[c]cc(OC)o1 + [H] | 502.4
C-H: C#Cc1c[c]c(OC)o1 + [H] | 506.1
C-H: C#Cc1ccc(O[CH2])o1 + [H] | 415.1

## C=C(C)c1ccc(-c2ccc(N)cc2)o1

C-C: C=[C]c1ccc(-c2ccc(N)cc2)o1 + [CH3] | 393.8
C-C: C=[C]C + Nc1ccc(-c2cc[c]o2)cc1 | 521.5
C-C: C=C(C)c1cc[c]o1 + Nc1cc[c]cc1 | 540.1
C-N: C=C(C)c1ccc(-c2cc[c]cc2)o1 + [NH2] | 437.4
C-H: [CH]=C(C)c1ccc(-c2ccc(N)cc2)o1 + [H] | 473.7
C-H: [CH2]C(=C)c1ccc(-c2ccc(N)cc2)o1 + [H] | 377.5
C-H: C=C(C)c1[c]cc(-c2ccc(N)cc2)o1 + [H] | 500.3
C-H: C=C(C)c1c[c]c(-c2ccc(N)cc2)o1 + [H] | 499.8
C-H: C=C(C)c1ccc(-c2[c]cc(N)cc2)o1 + [H] | 475.2
C-H: C=C(C)c1ccc(-c2c[c]c(N)cc2)o1 + [H] | 473.8
N-H: C=C(C)c1ccc(-c2ccc([NH])cc2)o1 + [H] | 367.6

## C=C(C)c1ccc(-c2ccc([N+](=O)[O-])cc2)o1

C-C: C=[C]c1ccc(-c2ccc([N+](=O)[O-])cc2)o1 + [CH3] | 392.8
C-C: C=[C]C + O=[N+]([O-])c1ccc(-c2cc[c]o2)cc1 | 522.8
C-C: C=C(C)c1cc[c]o1 + O=[N+]([O-])c1cc[c]cc1 | 539.8
C-H: [CH]=C(C)c1ccc(-c2ccc([N+](=O)[O-])cc2)o1 + [H] | 474.4
C-H: [CH2]C(=C)c1ccc(-c2ccc([N+](=O)[O-])cc2)o1 + [H] | 377.8
C-H: C=C(C)c1[c]cc(-c2ccc([N+](=O)[O-])cc2)o1 + [H] | 502.5
C-H: C=C(C)c1c[c]c(-c2ccc([N+](=O)[O-])cc2)o1 + [H] | 500.5
C-H: C=C(C)c1ccc(-c2[c]cc([N+](=O)[O-])cc2)o1 + [H] | 474.8
C-H: C=C(C)c1ccc(-c2c[c]c([N+](=O)[O-])cc2)o1 + [H] | 483.5
C-N: C=C(C)c1ccc(-c2cc[c]cc2)o1 + O=[N+][O-] | 311.1

## C=CCc1ccc(-c2ccco2)o1

C-C: [CH]=C + [CH2]c1ccc(-c2ccco2)o1 | 346.0
C-C: [CH2]C=C + [c]1ccc(-c2ccco2)o1 | 409.3
C-C: C=CCc1cc[c]o1 + [c]1ccco1 | 565.7
C-H: [CH]=CCc1ccc(-c2ccco2)o1 + [H] | 468.0
C-H: C=[C]Cc1ccc(-c2ccco2)o1 + [H] | 453.6
C-H: C=C[CH]c1ccc(-c2ccco2)o1 + [H] | 312.2
C-H: C=CCc1[c]cc(-c2ccco2)o1 + [H] | 502.2
C-H: C=CCc1c[c]c(-c2ccco2)o1 + [H] | 504.4
C-H: C=CCc1ccc(-c2[c]cco2)o1 + [H] | 505.1
C-H: C=CCc1ccc(-c2c[c]co2)o1 + [H] | 501.9
C-H: C=CCc1ccc(-c2cc[c]o2)o1 + [H] | 503.0